# Computed tautomeric equilibria (isolated molecules, 298.15 K, from a machine-learned potential, ±1.9 kJ/mol)

tautomer A	tautomer B	ΔH (A to B) (kJ/mol)	ΔG (A to B) (kJ/mol)
C=C(O)c1ccc(OC)o1	COc1ccc(C(C)=O)o1	-54.0	-56.0
C=C(O)Oc1ccc(OC)o1	COc1ccc(OC(C)=O)o1	-101.7	-102.6
COC1=CCC(=S)O1	COc1ccc(S)o1	-10.4	-12.0
CS(=O)(=O)OC1=CCC(=S)O1	CS(=O)(=O)Oc1ccc(S)o1	-15.8	-17.1
CS(=O)(=O)C1=CCC(=N)O1	CS(=O)(=O)c1ccc(N)o1	-27.8	-28.1
C=C(O)c1ccc(SC)o1	CSc1ccc(C(C)=O)o1	-54.8	-55.2